## Calculated conformers (gas phase, atoms numbered as in the SMILES, hydrogens last, ±0.4 kJ/mol)

### COc1ccc(/C(C)=C\P(C)C)cc1

| conformer | shape | energy above the lowest (kJ/mol) |
| --- | --- | --- |
| 1 | C1-O2-C3-C4 1°; C5-C6-C7-C8 127°; C7-C9-P10-C11 -157° | 0.00 |
| 2 | C1-O2-C3-C4 0°; C5-C6-C7-C8 -50°; C7-C9-P10-C11 -158° | 0.64 |
| 3 | C1-O2-C3-C4 179°; C5-C6-C7-C8 -129°; C7-C9-P10-C11 139° | 1.90 |
| 4 | C1-O2-C3-C4 -179°; C5-C6-C7-C8 -102°; C7-C9-P10-C11 -91° | 15.69 |

### COC[C@H](Cl)CCl

| conformer | shape | energy above the lowest (kJ/mol) |
| --- | --- | --- |
| 1 | C1-O2-C3-C4 -179°; O2-C3-C4-Cl5 69°; C3-C4-C6-Cl7 -65° | 0.00 |
| 2 | C1-O2-C3-C4 178°; O2-C3-C4-Cl5 -177°; C3-C4-C6-Cl7 -174° | 2.89 |
| 3 | C1-O2-C3-C4 178°; O2-C3-C4-Cl5 -68°; C3-C4-C6-Cl7 -67° | 3.93 |
| 4 | C1-O2-C3-C4 83°; O2-C3-C4-Cl5 -177°; C3-C4-C6-Cl7 -171° | 6.46 |
| 5 | C1-O2-C3-C4 -175°; O2-C3-C4-Cl5 72°; C3-C4-C6-Cl7 -168° | 7.66 |